Electron affinities of radicals, computed (isolated molecules, 298.15 K, ±0.6 kcal/mol)

radical,anion,electron affinity (kcal/mol)
CN(C)CC(O)(C#N)c1ccc([NH])cc1,CN(C)CC(O)(C#N)c1ccc([NH-])cc1,48.1
CSc1cc(C=O)nc(C([NH])=O)n1,CSc1cc(C=O)nc(C([NH-])=O)n1,75.2